# Reaction energies (calculated, gas phase, 298.15 K, ±3 kJ/mol)

reaction: reaction enthalpy (kJ/mol) | Gibbs energy of reaction (kJ/mol) | log10 K
- COCC(=O)C=CC(F)(F)F + CO ⇌ COCC(O)(C=CC(F)(F)F)OC: -47.2 | 8.7 | -1.5
- COCC(=O)C=CC(F)(F)F + Cl ⇌ COCC(=O)C(Cl)CC(F)(F)F: -60.6 | -13.4 | 2.4
- COCC(=O)C=CC(F)(F)F + BrBr ⇌ COCC(=O)C(Br)C(Br)C(F)(F)F: -86.7 | -34.9 | 6.1
- COCC(=O)C=CC(F)(F)F + Cl ⇌ COCC(=O)CC(Cl)C(F)(F)F: -59.9 | -13.6 | 2.4
- COCC(=O)C=CC(F)(F)F + C ⇌ CC=CC(=O)COC + FC(F)F: 14.2 | 7.3 | -1.3
- COCC(=O)C=CC(F)(F)F + O ⇌ COCC(O)(O)C=CC(F)(F)F: -31.2 | 20.0 | -3.5
- COCC(=O)C=CC(F)(F)F + O ⇌ COCC(=O)C(O)CC(F)(F)F: -53.5 | -0.4 | 0.1
- COCC(=O)C=CC(F)(F)F + C#N ⇌ COCC(O)(C#N)C=CC(F)(F)F: -48.0 | 0.8 | -0.1
- COCC(=O)C=CCN + O ⇌ COCC(O)(O)C=CCN: -18.4 | 36.4 | -6.4
- COCC(=O)C=CCN + C ⇌ CCOC + NCC=CC=O: 22.0 | 15.2 | -2.7
- COCC(=O)C=CCN + Cl ⇌ COCC(=O)CC(Cl)CN: -62.2 | -12.2 | 2.1
- COCC(=O)C=CCN + NO ⇌ COCC(C=CCN)=NO + O: -45.4 | -36.5 | 6.4
- COCC(=O)C=CCN + ClCl ⇌ NCC=CC(=O)COCCl + Cl: -130.7 | -125.7 | 22.0
- COCC(=O)C=CCN + Br ⇌ COCC(=O)C(Br)CCN: -62.5 | -15.3 | 2.7
- COCC(=O)C=CCN + CN ⇌ CN=C(C=CCN)COC + O: -1.8 | 4.6 | -0.8
- COCC(=O)C=CCN + Br ⇌ COCC(=O)CC(Br)CN: -72.8 | -26.5 | 4.6
- COCC=CC(=O)CC(N)=O + CN ⇌ CN=C(C=CCOC)CC(N)=O + O: -8.2 | -3.0 | 0.5
- COCC=CC(=O)CC(N)=O + C=CC=C ⇌ COCC1CC=CCC1C(=O)CC(N)=O: -171.5 | -104.6 | 18.3
- COCC=CC(=O)CC(N)=O + NO ⇌ COCC=CC(CC(N)=O)=NO + O: -54.0 | -45.8 | 8.0
- COCC=CC(=O)CC(N)=O + Br ⇌ COCCC(Br)C(=O)CC(N)=O: -63.4 | -15.6 | 2.7
- COCC=CC(=O)CC(N)=O + ClCl ⇌ COC(Cl)C=CC(=O)CC(N)=O + Cl: -135.7 | -131.9 | 23.1
- COCC=CC(=O)CC(N)=O + C ⇌ C=CCOC + CC(=O)CC(N)=O: 25.4 | 15.0 | -2.6
- COCC=CC(=O)CC(N)=O + BrBr ⇌ COCC(Br)C(Br)C(=O)CC(N)=O: -107.1 | -53.1 | 9.3
- COCC=CC(=O)CC(N)=O + O ⇌ COCC(O)CC(=O)CC(N)=O: -51.0 | 1.9 | -0.3
- COCC=CC(=O)CC=O + C#N ⇌ COCC=CC(O)(C#N)CC=O: -35.7 | 18.8 | -3.3
- COCC=CC(=O)CC=O + O ⇌ COCC=CC(=O)CC(O)O: -38.3 | 13.9 | -2.4
- COCC=CC(=O)CC=O + [H][H] ⇌ COCC=CC(=O)CCO: -87.1 | -48.4 | 8.5
- COCC=CC(=O)CC=O + Cl ⇌ COCCC(Cl)C(=O)CC=O: -54.8 | -7.4 | 1.3
- COCC=CC(=O)CC=O + ClCl ⇌ O=CCC(=O)C=CCOCCl + Cl: -130.8 | -128.1 | 22.4
- COCC=CC(=O)CC=O + [H][H] ⇌ COCC=CC(O)CC=O: -58.0 | -18.9 | 3.3
- COCC=CC(=O)CC=O + NO ⇌ COCC=CC(=O)CC=NO + O: -56.7 | -50.9 | 8.9
- COCC=CC(=O)CC=O + ClCl ⇌ COCC=CC(=O)C(Cl)C=O + Cl: -102.8 | -99.1 | 17.4
- COCC=CC(=O)CCN + CN ⇌ CN=C(C=CCOC)CCN + O: 7.4 | 11.3 | -2.0
- COCC=CC(=O)CCN + ClCl ⇌ NCCC(=O)C=CCOCCl + Cl: -130.6 | -125.9 | 22.1
- COCC=CC(=O)CCN + [H][H] ⇌ COCC=CC(O)CCN: -52.5 | -14.3 | 2.5
- COCC=CC(=O)CCN + Br ⇌ COCC(Br)CC(=O)CCN: -71.4 | -22.3 | 3.9
- COCC=CC(=O)CCN + Br ⇌ COCCC(Br)C(=O)CCN: -62.9 | -16.1 | 2.8
- COCC=CC(=O)CCN + NO ⇌ COCC=CC(CCN)=NO + O: -36.7 | -30.6 | 5.4
- COCC=CC(=O)CCN + C ⇌ C=CCOC + CC(=O)CCN: 25.3 | 14.8 | -2.6
- COCC=CC(=O)CCN + O ⇌ COCCC(O)C(=O)CCN: -41.6 | 11.1 | -2.0
- COCC=CC(=O)CS(C)(=O)=O + Cl ⇌ COCC(Cl)CC(=O)CS(C)(=O)=O: -57.0 | -11.9 | 2.1
- COCC=CC(=O)CS(C)(=O)=O + O ⇌ COCC(O)CC(=O)CS(C)(=O)=O: -48.0 | 0.7 | -0.1
- COCC=CC(=O)CS(C)(=O)=O + CO ⇌ COCC=CC(O)(CS(C)(=O)=O)OC: -39.8 | 16.0 | -2.8
- COCC=CC(=O)CS(C)(=O)=O + Br ⇌ COCC(Br)CC(=O)CS(C)(=O)=O: -69.5 | -22.3 | 3.9
- COCC=CC(=O)CS(C)(=O)=O + C ⇌ CCS(C)(=O)=O + COCC=CC=O: 27.3 | 15.5 | -2.7
- COCC=CC(=O)CS(C)(=O)=O + ClCl ⇌ COCC=CC(=O)CS(=O)(=O)CCl + Cl: -93.5 | -90.4 | 15.8
- COCC=CC(=O)CS(C)(=O)=O + C=CC=C ⇌ COCC1CC=CCC1C(=O)CS(C)(=O)=O: -167.3 | -103.1 | 18.1
- COCC=CC(=O)CS(C)(=O)=O + O ⇌ COCCC(O)C(=O)CS(C)(=O)=O: -54.1 | -4.4 | 0.8
- COCC=CC(=O)CSC + Br ⇌ COCC(Br)CC(=O)CSC: -67.5 | -19.4 | 3.4
- COCC=CC(=O)CSC + Br ⇌ COCCC(Br)C(=O)CSC: -60.6 | -15.0 | 2.6
- COCC=CC(=O)CSC + CO ⇌ COCC=CC(O)(CSC)OC: -37.1 | 18.4 | -3.2
- COCC=CC(=O)CSC + NO ⇌ COCC=CC(CSC)=NO + O: -45.1 | -37.4 | 6.5
- COCC=CC(=O)CSC + [H][H] ⇌ COCC=CC(O)CSC: -49.7 | -13.3 | 2.3
- COCC=CC(=O)CSC + Cl ⇌ COCC(Cl)CC(=O)CSC: -62.6 | -14.1 | 2.5
- COCC=CC(=O)CSC + OO ⇌ COCC=CC(=O)CS(C)=O + O: -214.8 | -204.3 | 35.8
- COCC=CC(=O)CSC + C ⇌ CC=CCOC + CSCC=O: 45.3 | 34.8 | -6.1
- COCC=CC(C)=O + C ⇌ C=CCOC + CC(C)=O: 25.3 | 16.8 | -2.9
- COCC=CC(C)=O + [H][H] ⇌ COCC=CC(C)O: -49.5 | -12.3 | 2.2
- COCC=CC(C)=O + [H][H] ⇌ COCCCC(C)=O: -121.0 | -84.1 | 14.7
- COCC=CC(C)=O + Cl ⇌ COCCC(Cl)C(C)=O: -54.6 | -3.7 | 0.6
- COCC=CC(C)=O + NO ⇌ COCC=CC(C)=NO + O: -48.2 | -41.9 | 7.3
- COCC=CC(C)=O + O ⇌ COCC=CC(C)(O)O: -9.4 | 40.8 | -7.2
- COCC=CC(C)=O + Br ⇌ COCC(Br)CC(C)=O: -70.5 | -21.6 | 3.8
- COCC=CC(C)=O + CN ⇌ CN=C(C)C=CCOC + O: -1.5 | 2.9 | -0.5